**Enthalpies of homolysis (calculated, gas phase, 298.15 K, some bonds left out, ±2 kJ/mol)**

COCC(=O)SC:

{"bond": "C-H", "radicals_formed": "[CH2]OCC(=O)SC + [H] (hydrogen atom)", "enthalpy_of_homolysis_kj_per_mol": 406.9}
{"bond": "C-H", "radicals_formed": "[CH2]SC(=O)COC + [H] (hydrogen atom)", "enthalpy_of_homolysis_kj_per_mol": 400.3}
{"bond": "C-H", "radicals_formed": "CO[CH]C(=O)SC + [H] (hydrogen atom)", "enthalpy_of_homolysis_kj_per_mol": 360.4}
{"bond": "C-O", "radicals_formed": "[CH3] (methyl radical) + CSC(=O)C[O]", "enthalpy_of_homolysis_kj_per_mol": 351.4}
{"bond": "C-O", "radicals_formed": "C[O] (methoxy radical) + [CH2]C(=O)SC", "enthalpy_of_homolysis_kj_per_mol": 330.1}
{"bond": "C-C", "radicals_formed": "[CH2]OC + CS[C]=O", "enthalpy_of_homolysis_kj_per_mol": 326.2}
{"bond": "C-S", "radicals_formed": "COCC(=O)[S] + [CH3] (methyl radical)", "enthalpy_of_homolysis_kj_per_mol": 323.5}
{"bond": "C-S", "radicals_formed": "COC[C]=O + C[S]", "enthalpy_of_homolysis_kj_per_mol": 314.0}

COP(=O)(O)OCc1ccc(C)cc1:

{"bond": "O-P", "radicals_formed": "CO[P](=O)OCc1ccc(C)cc1 + [OH] (hydroxyl radical)", "enthalpy_of_homolysis_kj_per_mol": 518.0}
{"bond": "O-H", "radicals_formed": "COP([O])(=O)OCc1ccc(C)cc1 + [H] (hydrogen atom)", "enthalpy_of_homolysis_kj_per_mol": 481.8}
{"bond": "O-P", "radicals_formed": "CO[P](=O)O + Cc1ccc(C[O])cc1", "enthalpy_of_homolysis_kj_per_mol": 475.7}
{"bond": "C-H", "radicals_formed": "COP(=O)(O)OCc1[c]cc(C)cc1 + [H] (hydrogen atom)", "enthalpy_of_homolysis_kj_per_mol": 474.2}
{"bond": "O-P", "radicals_formed": "C[O] (methoxy radical) + Cc1ccc(CO[P](=O)O)cc1", "enthalpy_of_homolysis_kj_per_mol": 472.3}
{"bond": "C-H", "radicals_formed": "COP(=O)(O)OCc1c[c]c(C)cc1 + [H] (hydrogen atom)", "enthalpy_of_homolysis_kj_per_mol": 471.8}
{"bond": "C-C", "radicals_formed": "[CH2]OP(=O)(O)OC + Cc1cc[c]cc1", "enthalpy_of_homolysis_kj_per_mol": 434.9}
{"bond": "C-C", "radicals_formed": "COP(=O)(O)OCc1cc[c]cc1 + [CH3] (methyl radical)", "enthalpy_of_homolysis_kj_per_mol": 433.6}
{"bond": "C-H", "radicals_formed": "[CH2]OP(=O)(O)OCc1ccc(C)cc1 + [H] (hydrogen atom)", "enthalpy_of_homolysis_kj_per_mol": 418.8}
{"bond": "C-O", "radicals_formed": "[CH3] (methyl radical) + Cc1ccc(COP([O])(=O)O)cc1", "enthalpy_of_homolysis_kj_per_mol": 382.3}
{"bond": "C-H", "radicals_formed": "[CH2]c1ccc(COP(=O)(O)OC)cc1 + [H] (hydrogen atom)", "enthalpy_of_homolysis_kj_per_mol": 374.8}
{"bond": "C-H", "radicals_formed": "COP(=O)(O)O[CH]c1ccc(C)cc1 + [H] (hydrogen atom)", "enthalpy_of_homolysis_kj_per_mol": 366.9}
{"bond": "C-O", "radicals_formed": "COP([O])(=O)O + [CH2]c1ccc(C)cc1", "enthalpy_of_homolysis_kj_per_mol": 336.7}

O=COCc1ccc([N+](=O)[O-])cc1:

{"bond": "C-H", "radicals_formed": "O=COCc1c[c]c([N+](=O)[O-])cc1 + [H] (hydrogen atom)", "enthalpy_of_homolysis_kj_per_mol": 483.9}
{"bond": "C-H", "radicals_formed": "O=COCc1[c]cc([N+](=O)[O-])cc1 + [H] (hydrogen atom)", "enthalpy_of_homolysis_kj_per_mol": 475.5}
{"bond": "C-C", "radicals_formed": "[CH2]OC=O + O=[N+]([O-])c1cc[c]cc1", "enthalpy_of_homolysis_kj_per_mol": 427.2}
{"bond": "C-O", "radicals_formed": "[CH]=O (formyl radical) + [O]Cc1ccc([N+](=O)[O-])cc1", "enthalpy_of_homolysis_kj_per_mol": 416.2}
{"bond": "C-H", "radicals_formed": "O=[C]OCc1ccc([N+](=O)[O-])cc1 + [H] (hydrogen atom)", "enthalpy_of_homolysis_kj_per_mol": 415.8}
{"bond": "C-H", "radicals_formed": "O=CO[CH]c1ccc([N+](=O)[O-])cc1 + [H] (hydrogen atom)", "enthalpy_of_homolysis_kj_per_mol": 373.4}
{"bond": "C-O", "radicals_formed": "[O]C=O + [CH2]c1ccc([N+](=O)[O-])cc1", "enthalpy_of_homolysis_kj_per_mol": 324.2}
{"bond": "C-N", "radicals_formed": "O=COCc1cc[c]cc1 + O=[N+][O-]", "enthalpy_of_homolysis_kj_per_mol": 306.4}

CC(=O)OC1OC1CCl:

{"bond": "C-H", "radicals_formed": "CC(=O)O[C]1OC1CCl + [H] (hydrogen atom)", "enthalpy_of_homolysis_kj_per_mol": 440.4}
{"bond": "C-H", "radicals_formed": "CC(=O)OC1O[C]1CCl + [H] (hydrogen atom)", "enthalpy_of_homolysis_kj_per_mol": 433.6}
{"bond": "C-H", "radicals_formed": "[CH2]C(=O)OC1OC1CCl + [H] (hydrogen atom)", "enthalpy_of_homolysis_kj_per_mol": 412.7}
{"bond": "C-O", "radicals_formed": "CC([O])=O + ClCC1[CH]O1", "enthalpy_of_homolysis_kj_per_mol": 401.8}
{"bond": "C-H", "radicals_formed": "CC(=O)OC1OC1[CH]Cl + [H] (hydrogen atom)", "enthalpy_of_homolysis_kj_per_mol": 401.3}
{"bond": "C-C", "radicals_formed": "[CH3] (methyl radical) + O=[C]OC1OC1CCl", "enthalpy_of_homolysis_kj_per_mol": 397.7}
{"bond": "C-C", "radicals_formed": "CC(=O)OC1[CH]O1 + [CH2]Cl", "enthalpy_of_homolysis_kj_per_mol": 392.2}
{"bond": "C-Cl", "radicals_formed": "[CH2]C1OC1OC(C)=O + [Cl] (chlorine atom)", "enthalpy_of_homolysis_kj_per_mol": 338.9}